Relaxed molecules, computed positions (Å). Atoms in the order of the SMILES, hydrogens last

{"atoms": ["O", "C", "O", "C", "C", "C", "C", "C", "C", "C", "C", "C", "O", "C", "O", "H", "H", "H", "H", "H", "H", "H", "H", "H", "H", "H", "H"],
 "positions": [[-3.599, 0.287, -1.997], [-3.004, 1.263, -1.62], [-3.224, 2.49, -2.132], [-1.961, 1.295, -0.54], [-1.505, -0.091, -0.14], [-0.628, -0.843, -1.136], [0.095, -1.886, -0.273], [0.412, -1.159, 1.047], [1.76, -0.539, 1.093], [2.78, -0.591, 1.986], [3.815, 0.256, 1.468], [3.341, 0.759, 0.305], [2.086, 0.287, 0.055], [-0.676, -0.072, 1.135], [-0.831, 0.679, 2.064], [-3.916, 2.386, -2.797], [-2.386, 1.816, 0.321], [-1.122, 1.901, -0.882], [-2.386, -0.705, 0.084], [-1.206, -1.29, -1.941], [0.1, -0.157, -1.572], [0.989, -2.282, -0.749], [-0.577, -2.721, -0.07], [0.325, -1.803, 1.921], [2.79, -1.159, 2.898], [4.775, 0.458, 1.905], [3.748, 1.424, -0.433]]}

SMILES: O=C(O)C[C@H]1CC[C@@H](c2ccco2)C1=O


{"atoms": ["C", "C", "C", "C", "C", "N", "C", "N", "H", "H", "H", "H", "H", "H", "H", "H", "H", "H"],
 "positions": [[0.824, 0.028, 2.0], [0.308, -0.326, 0.612], [1.46, -0.63, -0.336], [-0.558, 0.821, 0.078], [-1.201, 0.507, -1.237], [-0.987, 1.202, -2.284], [-2.083, -0.654, -1.254], [-2.781, -1.578, -1.267], [1.422, -0.784, 2.409], [1.451, 0.92, 1.959], [0.003, 0.225, 2.69], [-0.322, -1.216, 0.696], [2.075, -1.441, 0.053], [1.109, -0.921, -1.326], [2.096, 0.25, -0.456], [-1.348, 1.04, 0.801], [0.04, 1.72, -0.061], [-1.508, 0.838, -3.079]]}

SMILES: CC(C)CC(=N)C#N